## Binding of pairs of molecules, calculated (isolated molecules, best geometry found, against the relaxed molecules far apart, from a machine-learned potential, ±0.4 kJ/mol)

pair	interaction energy (kJ/mol)	closest contact
CS with C=C	-9	H···H 2.88 Å
CSC with [SiH4]	-12	H···H 2.49 Å
[SiH4] with c1ccc2ccccc2c1	-14	H···C 3.17 Å
Cc1ccco1 with CCO	-21	O···H 2.11 Å
CC(C)CC=O with CO	-27	O···H 1.93 Å
CCCC(=O)F with F	-31	O···H 1.75 Å
CC(=N)B(O)O with CC(N)=O	-50	H···O 1.71 Å
[SH-] with O=c1cc[nH]c(=O)[nH]1	-126	S···H 2.12 Å

12
CS and C=C, interaction energy -9 kJ/mol
C -0.4108 1.7430 0.6236
S -0.6009 1.4463 -1.1518
H 0.4401 2.3869 0.8229
H -0.2305 0.7683 1.0686
H -1.3153 2.1666 1.0484
H -0.8202 2.7155 -1.5081
C 1.1114 -1.6551 -0.0499
C -0.1320 -2.0869 -0.2496
H 1.7678 -2.1367 0.6613
H 1.5055 -0.8089 -0.5958
H -0.7870 -1.6049 -0.9621
H -0.5280 -2.9341 0.2925

14
CSC and [SiH4], interaction energy -12 kJ/mol
C 0.2568 -1.1660 -1.5905
S 1.2757 -0.6730 -0.1939
C 1.3515 1.0922 -0.5251
H -0.7225 -0.6927 -1.5372
H 0.1337 -2.2449 -1.5376
H 0.7424 -0.9096 -2.5299
H 1.9377 1.5473 0.2696
H 1.8358 1.2841 -1.4805
H 0.3524 1.5257 -0.5220
Si -1.4198 0.0395 1.9257
H -1.6813 0.3545 0.5085
H -2.5889 0.4780 2.7153
H -0.2331 0.7749 2.3950
H -1.2404 -1.4099 2.1026

23
[SiH4] and c1ccc2ccccc2c1, interaction energy -14 kJ/mol
Si -1.8944 1.0161 -1.7074
H -2.7160 1.3794 -2.8791
H -0.5360 1.5621 -1.8790
H -1.8392 -0.4522 -1.5907
H -2.5113 1.5893 -0.4969
C 1.4879 2.0448 0.6429
C 2.2808 1.3569 -0.3029
C 2.0120 0.0480 -0.6087
C 0.9354 -0.6333 0.0116
C 0.6215 -1.9794 -0.3002
C -0.4385 -2.6078 0.3004
C -1.2314 -1.9203 1.2465
C -0.9468 -0.6194 1.5714
C 0.1396 0.0573 0.9623
C 0.4438 1.4087 1.2625
H 1.7075 3.0773 0.8742
H 3.1009 1.8688 -0.7858
H 2.6161 -0.4821 -1.3335
H 1.2297 -2.5016 -1.0271
H -0.6739 -3.6325 0.0498
H -2.0667 -2.4245 1.7109
H -1.5534 -0.0879 2.2930
H -0.1676 1.9324 1.9859